## Calculated conformers of CC(C)(C)/C(CCO)=N\O (gas phase, atoms numbered as in the SMILES, hydrogens last, machine-learned potential, ±0.1 kcal/mol)

conformer	shape	energy above the lowest (kcal/mol)
1	C1-C2-C5-C6 0°; C2-C5-C6-C7 177°; C5-C6-C7-O8 65°; C6-C7-O8-H24 -64°; C5-N9-O10-H25 -179°; hydrogen bond O8-H···N9 2.14 Å	0.00
2	C1-C2-C5-C6 -6°; C2-C5-C6-C7 -89°; C5-C6-C7-O8 -67°; C6-C7-O8-H24 31°; C5-N9-O10-H25 -177°; hydrogen bond O8-H···N9 2.20 Å	1.48
3	C1-C2-C5-C6 0°; C2-C5-C6-C7 -180°; C5-C6-C7-O8 180°; C6-C7-O8-H24 -180°; C5-N9-O10-H25 -180°	2.38
4	C1-C2-C5-C6 -2°; C2-C5-C6-C7 179°; C5-C6-C7-O8 -177°; C6-C7-O8-H24 -70°; C5-N9-O10-H25 -180°	2.86
5	C1-C2-C5-C6 -8°; C2-C5-C6-C7 -84°; C5-C6-C7-O8 176°; C6-C7-O8-H24 63°; C5-N9-O10-H25 -179°	2.97